Electron affinities of radicals, computed (isolated molecules, 298.15 K, from a machine-learned potential, ±2 kJ/mol):

radical: anion, electron affinity (kJ/mol)
[NH]Cc1ccc2c(CN)cccc2c1F: [NH-]Cc1ccc2c(CN)cccc2c1F, 122
[NH]Cc1cccc2c(F)c(CN)ccc12: [NH-]Cc1cccc2c(F)c(CN)ccc12, 124
CC=C([O])CCOC: CC=C([O-])CCOC, 165
O=C([CH]Br)Nc1cccc(Cl)c1: O=C([CH-]Br)Nc1cccc(Cl)c1, 226
[CH2]C(=O)N1C(=O)CC(=O)NC1=O: [CH2-]C(=O)N1C(=O)CC(=O)NC1=O, 261
CS(=O)[C]1CCC(C=O)C1=O: CS(=O)[C-]1CCC(C=O)C1=O, 269
CS(=O)C1CC[C](C=O)C1=O: CS(=O)C1CC[C-](C=O)C1=O, 310
O=C(CBr)[N]c1cccc(Cl)c1: O=C(CBr)[N-]c1cccc(Cl)c1, 319
CC(=O)N1C(=O)[CH]C(=O)NC1=O: CC(=O)n1c(=O)[cH-]c(=O)[nH]c1=O, 355
CC(=O)N1C(=O)CC(=O)[N]C1=O: CC(=O)N1C(=O)CC(=O)[N-]C1=O, 439